## Electron affinities of radicals (computed, gas phase, 298.15 K, ±0.02 eV)

{"radical": "C[C](CCC#N)C(=O)O", "anion": "C[C-](CCC#N)C(=O)O", "electron_affinity_ev": 1.995}
{"radical": "CC(C[CH]C#N)C(=O)O", "anion": "CC(C[CH-]C#N)C(=O)O", "electron_affinity_ev": 1.959}
{"radical": "CC(CCC#N)C([O])=O", "anion": "CC(CCC#N)C(=O)[O-]", "electron_affinity_ev": 3.865}